Reaction thermochemistry (calculated, isolated molecules, 298.15 K, machine-learned potential, ±3 kJ/mol):

| reaction | type | reaction enthalpy (kJ/mol) | ΔG (kJ/mol) | log10 K |
| --- | --- | --- | --- | --- |
| CC(=O)Nc1nccc(F)n1 + nitric acid, O[N+](=O)[O-] -> CC(=O)Nc1ncc([N+](=O)[O-])c(F)n1 + water, O | nitration of the aromatic ring with nitric acid | -86.0 | -80.0 | 14.0 |
| CC(=O)Nc1nccc(F)n1 + chlorine, ClCl -> O=C(CCl)Nc1nccc(F)n1 + hydrogen chloride, Cl | chlorination of a saturated carbon | -97.8 | -94.2 | 16.5 |
| CC(=O)Nc1nccc(S)n1 + chlorine, ClCl -> O=C(CCl)Nc1nccc(S)n1 + hydrogen chloride, Cl | chlorination of a saturated carbon | -98.8 | -94.8 | 16.6 |
| CC(=O)Nc1nccc(S)n1 + nitric acid, O[N+](=O)[O-] -> CC(=O)Nc1nc(S)cc([N+](=O)[O-])n1 + water, O | nitration of the aromatic ring with nitric acid | -111.7 | -105.8 | 18.5 |
| CC(=O)Oc1ccnc(C(F)(F)F)n1 + chlorine, ClCl -> O=C(CCl)Oc1ccnc(C(F)(F)F)n1 + hydrogen chloride, Cl | chlorination of a saturated carbon | -91.3 | -87.5 | 15.3 |
| CC(=O)Oc1ccnc(C(F)(F)F)n1 + nitric acid, O[N+](=O)[O-] -> CC(=O)Oc1cc([N+](=O)[O-])nc(C(F)(F)F)n1 + water, O | nitration of the aromatic ring with nitric acid | -99.6 | -93.8 | 16.4 |